Proton affinities, calculated (gas phase, 298.15 K, ±0.5 kcal/mol):

NCc1ccc2cc(F)oc2c1:

ion formed: atom, proton affinity (kcal/mol)
[NH3+]Cc1ccc2cc(F)oc2c1: N, 220.3

COCC(O)OC(C)=O:

COCC(O)OC(C)=[OH+]: O, 208.1
COCC([OH2+])OC(C)=O: O, 195.0
COCC(O)[OH+]C(C)=O: O, 187.8